Computed positions (Å) and forces (eV/Å, ±0.009), distorted molecules. Atoms in the order of the SMILES, hydrogens last

**c1ccc(-c2cc(C3CC3)on2)cc1**

Energy above the relaxed shape: 3.76 eV

atom x y z Fx Fy Fz
C1 -1.23 0.72 -4.27 0.93 -2.63 2.05
C2 -0.12 -0.12 -3.80 -1.33 0.17 -0.35
C3 0.21 -0.20 -2.45 -7.92 5.96 -1.65
C4 -0.65 0.59 -1.50 2.33 0.04 -0.92
C5 -0.14 0.67 -0.08 -1.71 0.07 -4.94
C6 0.52 -0.23 0.63 3.77 -7.99 -2.05
C7 0.72 0.22 1.81 -1.29 0.06 4.99
C8 1.14 -0.41 3.09 3.36 6.54 3.04
C9 1.60 -1.73 3.30 -0.35 -2.25 -1.78
C10 0.32 -1.20 4.11 2.80 -0.72 -4.65
O11 0.05 1.41 1.92 1.70 -0.19 -0.60
N12 -0.31 1.69 0.62 -3.01 4.96 1.73
C13 -1.68 1.45 -1.97 2.22 -2.91 -0.43
C14 -2.05 1.33 -3.31 1.55 1.54 -1.25
H15 -1.60 0.60 -5.28 0.26 0.36 -0.21
H16 0.39 -0.84 -4.47 -0.25 0.98 0.16
H17 0.91 -0.81 -2.24 5.06 -4.13 2.36
H18 0.95 -1.25 0.27 -1.04 1.90 0.59
H19 1.89 0.44 3.67 -2.18 -2.18 -1.53
H20 1.54 -2.27 2.29 -0.58 -0.21 1.90
H21 2.53 -1.96 3.77 0.15 0.32 0.41
H22 0.42 -1.08 5.12 -0.18 0.35 1.69
H23 -0.46 -1.53 3.52 -2.31 -0.87 0.37
H24 -2.07 2.13 -1.27 -0.96 0.78 0.73
H25 -2.69 2.05 -3.77 -1.03 0.06 0.34

**FC(F)/C=C/Cc1cccs1**

Energy above the relaxed shape: 0.36 eV

atom x y z Fx Fy Fz
F1 1.41 3.17 2.30 0.07 -1.26 -0.26
C2 2.13 2.08 1.78 -0.40 3.27 -2.09
F3 3.36 2.64 1.58 0.26 -0.56 0.12
C4 1.57 1.66 0.46 -0.02 1.78 0.09
C5 1.18 0.42 0.25 -0.03 -0.22 -0.19
C6 0.59 -0.11 -0.99 0.64 0.67 -1.80
C7 -0.74 -0.73 -0.81 -0.15 -1.06 0.05
C8 -1.13 -2.02 -1.13 -0.04 0.60 -0.19
C9 -2.50 -2.28 -0.80 2.28 0.32 -0.25
C10 -3.09 -1.26 -0.18 -0.30 1.90 0.35
S11 -2.01 0.13 -0.07 -1.12 -0.53 0.34
H12 2.18 1.34 2.49 0.17 -1.51 1.63
H13 1.46 2.46 -0.29 0.10 -0.59 0.56
H14 1.34 -0.28 1.01 0.07 -0.89 1.07
H15 1.29 -0.83 -1.44 -0.43 0.11 0.21
H16 0.52 0.72 -1.72 -0.01 -0.48 0.37
H17 -0.46 -2.69 -1.64 -0.06 -0.12 0.09
H18 -2.92 -3.21 -0.99 -1.01 -1.56 -0.28
H19 -4.11 -1.19 0.14 -0.02 0.11 0.15

**C#C/C=C/C=C\C=C\c1ccc(Cl)cc1**

Energy above the relaxed shape: 9.22 eV

atom x y z Fx Fy Fz
C1 4.92 -2.69 -2.39 -5.99 -0.48 8.01
C2 4.35 -3.02 -1.34 -1.92 1.43 0.14
C3 3.35 -3.10 -0.21 3.97 -0.25 -4.26
C4 2.27 -2.42 -0.05 -1.94 4.86 -2.43
C5 1.43 -2.43 1.02 -3.07 -3.96 8.12
C6 0.29 -1.71 1.51 7.52 -7.57 -0.68
C7 -0.11 -0.73 0.81 1.12 6.63 -8.71
C8 -1.05 0.02 1.20 -8.71 6.84 1.21
C9 -1.69 1.37 0.49 3.12 -1.90 -1.87
C10 -2.93 1.95 0.76 5.81 -18.95 13.46
C11 -3.44 2.94 0.49 -8.16 17.60 -7.28
C12 -2.83 3.46 -0.67 -3.68 5.60 -0.50
Cl13 -3.43 5.03 -1.30 -0.62 -0.29 0.31
C14 -1.79 3.09 -1.31 6.18 -3.30 -1.83
C15 -1.09 2.01 -0.60 -1.27 -0.65 -1.88
H16 5.54 -2.78 -3.05 5.81 -0.43 -6.65
H17 3.51 -3.92 0.34 0.65 -2.72 2.56
H18 1.99 -1.55 -0.72 0.77 -1.09 0.18
H19 1.65 -3.35 1.98 -0.13 2.48 -3.21
H20 -0.17 -2.03 2.35 -1.09 -0.74 2.34
H21 0.39 -0.30 -0.26 -0.95 -1.66 3.09
H22 -1.80 -0.19 2.03 1.63 -0.18 -0.71
H23 -3.37 1.43 1.87 0.87 0.95 -2.89
H24 -4.27 3.63 0.79 0.57 -1.68 0.46
H25 -1.28 3.48 -2.30 -1.58 -0.48 2.39
H26 -0.41 1.51 -1.27 1.09 -0.07 0.63

**COC/C=C/CBr**

Energy above the relaxed shape: 1.01 eV

atom x y z Fx Fy Fz
C1 2.32 -0.16 0.44 0.02 0.02 -0.01
O2 1.53 -0.57 1.53 -0.02 -0.01 0.01
C3 0.27 0.07 1.56 0.00 0.00 -0.01
C4 -0.62 -0.38 0.44 0.04 0.03 0.04
C5 -1.16 0.44 -0.46 -0.05 -0.40 0.02
C6 -2.04 -0.02 -1.56 -0.57 -3.85 0.03
Br7 -1.17 0.28 -3.29 -0.06 -0.06 0.11
H8 2.50 0.92 0.48 0.00 -0.01 0.00
H9 1.85 -0.40 -0.52 0.00 0.00 -0.01
H10 3.26 -0.69 0.52 0.00 0.00 0.00
H11 -0.17 -0.18 2.52 -0.01 0.00 0.01
H12 0.40 1.16 1.51 0.01 0.01 0.01
H13 -0.81 -1.45 0.38 -0.01 0.01 -0.02
H14 -0.94 1.50 -0.42 -0.03 0.02 -0.06
H15 -2.97 0.54 -1.62 -0.11 -0.27 0.00
H16 -2.31 -1.40 -1.49 0.79 4.50 -0.12

**COC(=O)/C=C(/O)Cc1ccc(C(F)(F)F)cc1**

Energy above the relaxed shape: 1.14 eV

atom x y z Fx Fy Fz
C1 1.93 -4.15 1.86 0.34 -0.91 -0.39
O2 2.50 -2.90 1.76 -0.71 3.51 -1.07
C3 1.53 -1.87 1.60 -0.01 -2.74 1.71
O4 0.36 -2.19 1.73 1.27 1.12 -0.72
C5 2.20 -0.59 1.46 -1.14 -2.31 0.44
C6 1.49 0.52 1.53 0.73 4.03 -2.47
O7 2.14 1.72 1.17 -0.60 -0.89 0.98
C8 0.04 0.79 1.59 -0.07 0.49 0.66
C9 -0.64 0.99 0.24 1.30 0.10 2.51
C10 -1.19 -0.06 -0.38 -1.54 1.02 -4.12
C11 -1.81 0.18 -1.68 0.55 -1.57 1.43
C12 -1.84 1.43 -2.21 -0.06 1.25 0.23
C13 -2.53 1.67 -3.53 0.42 1.15 0.79
F14 -1.91 2.60 -4.25 0.56 0.78 -0.13
F15 -3.80 2.04 -3.47 -1.14 1.00 1.08
F16 -2.58 0.62 -4.26 0.63 -3.05 -1.63
C17 -1.26 2.52 -1.49 -0.97 -0.51 -0.92
C18 -0.71 2.27 -0.27 0.67 2.59 0.09
H19 1.39 -4.25 2.75 -1.08 -0.15 0.89
H20 2.79 -4.75 1.95 0.75 -1.18 -0.07
H21 1.36 -4.44 0.98 -0.19 0.07 0.02
H22 3.23 -0.63 1.33 1.15 0.16 -0.19
H23 3.07 1.55 1.05 0.06 -0.03 -0.04
H24 -0.36 -0.05 2.08 -0.91 -0.89 0.52
H25 -0.10 1.67 2.24 0.08 -0.32 -0.41
H26 -1.11 -1.04 -0.07 0.12 -1.68 0.97
H27 -2.22 -0.67 -2.24 0.09 0.38 0.29
H28 -1.33 3.52 -1.91 0.14 -0.07 0.11
H29 -0.28 3.15 0.30 -0.44 -1.36 -0.58

**CC/C(=C\S(C)(=O)=O)C1CC1**

Energy above the relaxed shape: 4.31 eV

atom x y z Fx Fy Fz
C1 -1.66 1.19 -1.27 11.21 8.01 -7.35
C2 -0.16 1.47 -0.54 -5.09 -0.66 1.95
C3 0.40 0.12 -0.30 -1.56 -2.47 3.80
C4 0.25 -0.59 0.97 1.54 1.86 -3.46
S5 -0.55 -0.05 2.41 -3.71 5.79 -5.79
C6 0.60 1.04 3.17 -5.34 3.02 -1.77
O7 -1.80 0.67 1.94 3.50 -0.74 1.33
O8 -0.80 -1.15 3.16 -0.36 -5.31 4.22
C9 0.86 -0.54 -1.54 2.80 -1.55 0.90
C10 0.25 -1.72 -2.30 -2.64 1.00 4.99
C11 1.46 -2.08 -1.49 -3.78 0.90 2.64
H12 -2.25 0.78 -0.78 -8.93 -7.19 8.16
H13 -1.57 0.87 -2.28 0.42 -1.25 -0.61
H14 -2.05 2.15 -1.48 -0.39 1.38 0.27
H15 0.46 2.00 -1.18 0.77 1.17 -0.98
H16 -0.59 2.08 0.40 1.72 -1.37 -1.85
H17 0.83 -1.48 1.17 -0.27 -0.24 -0.33
H18 1.37 0.49 3.39 5.00 -2.80 1.00
H19 0.10 1.35 4.07 -0.19 0.47 0.48
H20 0.67 1.84 2.44 0.62 -0.12 0.56
H21 1.55 0.16 -2.02 -0.32 -0.47 -0.63
H22 -0.80 -1.90 -1.89 1.64 -0.29 -0.74
H23 0.31 -1.57 -3.28 0.27 0.00 -3.75
H24 1.23 -2.69 -0.50 0.88 1.34 -2.39
H25 2.25 -2.27 -2.11 2.22 -0.47 -0.65